Calculated positions (Å) and forces (kcal/mol/Å, ±0.2), one bond to hydrogen stretched or pressed. Atoms in the order of the SMILES, hydrogens last

molecule,bond,relaxed length (Å),length (Å),"force on H, away from its neighbour (kcal/mol/Å)",energy above the relaxed shape (kcal/mol)
C#CCc1ccc(C(=C)C)s1,C3–H14,1.093,1.006,83.5,3.3

C#CCc1ccc(C(=C)C)s1:

21
positions, forces
C -1.924 -2.354 -3.412 -0.1 -0.1 0.0
C -1.377 -1.293 -3.250 -1.6 -0.5 0.7
C -0.694 -0.016 -3.041 -67.3 0.5 40.3
C -0.403 0.281 -1.598 -0.7 0.9 2.2
C -0.690 1.426 -0.914 0.4 -1.2 0.0
C -0.232 1.393 0.431 -0.4 0.6 -0.4
C 0.401 0.223 0.760 0.2 -0.6 -0.2
C 0.980 -0.141 2.052 0.4 -0.4 0.2
C 1.606 -1.308 2.258 -0.1 0.2 0.3
C 0.837 0.872 3.151 0.1 0.2 0.0
S 0.426 -0.849 -0.598 -0.2 0.4 0.1
H -2.410 -3.287 -3.551 0.0 -0.2 -0.1
H -1.309 0.794 -3.435 -1.5 0.0 0.9
H 0.160 -0.017 -3.572 71.2 -0.1 -43.7
H -1.211 2.260 -1.359 -0.3 0.3 -0.1
H -0.371 2.203 1.130 0.0 0.1 0.2
H 1.719 -2.043 1.473 0.0 -0.1 -0.1
H 2.021 -1.548 3.226 -0.1 0.1 -0.2
H 1.284 0.500 4.070 0.1 0.0 0.1
H 1.326 1.809 2.884 0.0 0.0 -0.1
H -0.213 1.094 3.342 -0.3 0.0 0.1